Reaction enthalpies from bond strengths (calculated, gas phase, 298.15 K, bond dissociation enthalpies in kcal/mol, ±0.5 kcal/mol):

NCCC(=O)C[N+](=O)[O-] + C → CCN + CC(=O)C[N+](=O)[O-]: ΔH 3.8 kcal/mol
  broken: C-C in NCCC(=O)C[N+](=O)[O-] 77.8, C-H in C 104.7
  formed: C-C in CCN 82.5, C-H in CC(=O)C[N+](=O)[O-] 96.2

C#CCOC=O + [H][H] → O=CO + C#CC: ΔH -22.6 kcal/mol
  broken: O-C in C#CCOC=O 76.8, H-H in [H][H] 104.1
  formed: O-H in O=CO 112.0, C-H in C#CC 91.5

NC1CN(Br)CCO1 + Br → NBr + BrN1CCOCC1: ΔH 30.6 kcal/mol
  broken: N-C in NC1CN(Br)CCO1 91.0, Br-H in Br 87.2
  formed: N-Br in NBr 52.1, C-H in BrN1CCOCC1 95.5

C=CCC=CP + OO → C=C(O)CC=CP + O: ΔH -69.6 kcal/mol
  broken: C-H in C=CCC=CP 108.1, O-O in OO 50.1
  formed: C-O in C=C(O)CC=CP 109.2, H-O in O 118.6

CP(C)c1ccno1 + N → Nc1ccno1 + CPC: ΔH 8.3 kcal/mol
  broken: C-P in CP(C)c1ccno1 93.7, N-H in N 107.2
  formed: C-N in Nc1ccno1 112.5, P-H in CPC 80.1

C#CCC(C)OC + ClCl → Cl + C#CCC(CCl)OC: ΔH -27.3 kcal/mol
  broken: H-C in C#CCC(C)OC 102.3, Cl-Cl in ClCl 57.8
  formed: H-Cl in Cl 103.0, C-Cl in C#CCC(CCl)OC 84.4